## Electron affinities of radicals (calculated, gas phase, 298.15 K, ±2 kJ/mol)

radical	anion	electron affinity (kJ/mol)
C[Si](C)(C)C([O])C=C[N+](=O)[O-]	C[Si](C)(C)C([O-])C=C[N+](=O)[O-]	244